## Isomers of C13H22N3PS (computed, isolated molecules, 298.15 K, from a machine-learned potential, ±0.3 kcal/mol)

isomer: enthalpy above the lowest of these (kcal/mol)
CC[P@@](C)[C@@H]1CC[C@H](SCNC)c2nccnc21: 0.0
CC[P@@](C)[C@H]1CC[C@H](SCNC)c2nccnc21: 0.0
CC[P@@](C)[C@H]1CC[C@@H](SCNC)c2nccnc21: 1.4
CC[P@@](C)[C@@H]1CC[C@@H](SCNC)c2nccnc21: 2.9